Reaction enthalpies from bond strengths (computed, isolated molecules, 298.15 K, bond dissociation enthalpies in kJ/mol, ±2 kJ/mol):

CNC1CCC(Cl)CC1 + chloromethane, CCl → CC1CCC(Cl)CC1 + CNCl: ΔH 73.8 kJ/mol
  broken: C-N in CNC1CCC(Cl)CC1 347.6, C-Cl in chloromethane, CCl 349.7
  formed: C-C in CC1CCC(Cl)CC1 374.7, N-Cl in CNCl 248.8